Computed geometry (isolated molecules, Å, at the energy minimum)

O=[N+]([O-])[C@@H]1CC[C@H]2CNCC[C@H]21, C8H14N2O2

Rotational constants (GHz): 1.581, 0.773, 0.596

26
C8H14N2O2
H 0.0531 -1.4828 -0.9640
H -0.1268 -2.0374 1.2494
C 0.3075 -1.2517 1.8878
H 1.5744 1.0347 -0.3666
H -0.4267 2.4032 -1.3543
H -2.2095 0.9170 1.5591
H 1.9100 0.1512 1.8278
C 1.3965 -0.5097 1.1285
H 2.1324 -1.2142 0.7361
H -1.6947 -0.2852 -1.8967
O 2.0654 -1.7483 -2.1301
C 0.8193 0.3333 -0.0034
C -0.9966 1.5608 -0.9627
H 0.7354 -1.7431 2.7600
N -0.7017 -0.2979 2.3325
C -0.4221 1.1444 0.3900
H -0.1329 1.9992 1.0022
H -1.8386 -0.4783 0.5427
H -0.5524 0.6111 -2.8887
N 1.5075 -0.6599 -2.1526
O 1.8584 0.2917 -2.8328
C 0.3426 -0.4711 -1.2289
C -0.7992 0.3326 -1.8679
H -2.0413 1.8655 -0.9025
C -1.3940 0.2919 1.1956
H -1.3662 -0.7571 2.9394

O=[N+]([O-])[C@@H]1CCC[C@@H](CCSc2ncon2)C1, C10H15N3O3S

Rotational constants (GHz): 1.049, 0.169, 0.156

32
C10H15N3O3S
H 3.1726 0.8460 2.1588
C 1.2745 0.9608 1.1366
C -1.5241 0.7633 -1.5196
H -1.5289 -0.2792 -1.8294
O -4.4964 -1.7605 0.2579
C 0.7482 -1.0083 -0.3109
O 4.4900 0.7626 -0.3437
H 0.7653 0.4955 1.9856
N -5.3891 0.1025 -0.5289
H -6.5162 -1.4190 0.4387
C 2.9036 -0.9590 0.9990
C -0.8544 0.9615 -0.1683
H 2.2890 -2.5215 -0.3405
C 2.2118 -1.4363 -0.2733
C -5.5853 -1.0206 0.0738
H -1.4099 0.4127 0.5949
H 1.1201 0.9904 -0.9951
C 2.7315 0.5343 1.2115
H 0.2939 -1.3456 -1.2428
S -3.2329 1.3576 -1.5705
N -3.4329 -1.0226 -0.3019
H 2.4486 -1.4451 1.8657
C 0.6027 0.5054 -0.1576
H 2.7353 -1.0294 -1.1413
O 3.2318 2.4854 0.0041
H -0.9048 2.0209 0.0918
H 1.1950 2.0393 1.2548
H 0.1972 -1.4957 0.5006
H -1.0171 1.3462 -2.2895
C -4.0252 0.0560 -0.7464
H 3.9589 -1.2191 0.9924
N 3.5474 1.3211 0.1936

O=[N+]([O-])[C@@H]1CCC[C@H]2NCCCC[C@H]2CC1, C12H22N2O2

Rotational constants (GHz): 1.270, 0.263, 0.238

38
C12H22N2O2
H 1.8217 0.0875 1.2160
C -0.0942 -0.6931 1.5983
H -0.9117 -0.0352 -1.3484
H 4.5640 -0.5375 -1.2123
H 3.3182 1.2982 0.0215
H -1.6907 1.6420 0.9852
O -5.2862 0.4086 -0.1904
H 3.0940 -2.4557 -0.6977
H 1.3457 0.7090 -2.2105
N 1.4021 -1.3389 -0.2506
H -1.2904 -2.4831 1.5640
H 0.4261 -1.2970 2.3445
C -2.0042 1.2983 0.0003
H -0.4773 0.1749 2.1376
H -3.1573 -0.3350 -0.8079
H -1.1037 -1.7725 -0.0116
H 1.0403 -2.2043 0.1253
C 3.4782 -0.4342 -1.2756
H 1.4947 2.3466 -1.6167
H 3.7023 1.6531 -1.6440
H -3.4123 -1.6670 1.1800
H 0.5894 1.8555 0.4696
H -0.7836 1.6545 -1.7222
H 3.1913 -0.6810 -2.3004
H -2.5447 2.1304 -0.4515
C -0.7946 0.9495 -0.8896
C -1.2675 -1.5282 1.0391
C 0.5851 1.0098 -0.2283
C -2.6449 -0.8915 1.2143
H 3.3161 -1.3489 0.6588
C 1.6147 1.2994 -1.3306
C -2.9871 0.1448 0.1537
C 3.0830 1.0173 -1.0092
C 2.8570 -1.4543 -0.3363
O -4.3966 1.4146 1.5117
N -4.3361 0.7046 0.5189
C 0.9678 -0.2254 0.6003
H -2.7084 -0.4157 2.1945

O=[N+]([O-])[C@@H]1CCC[C@@H]2SCCCS[C@@H]21, C9H15NO2S2

Rotational constants (GHz): 0.874, 0.449, 0.361

29
C9H15NO2S2
C -2.3269 0.2290 -0.8511
S 1.8624 1.3816 0.9595
H -2.2470 2.3327 -0.3974
O -3.1263 -2.1866 0.0345
H -0.2274 -0.5512 1.7859
O -2.3146 -1.9607 2.0318
H -3.4106 0.2222 -0.9520
H -0.3699 1.8117 1.2563
C -1.9367 -0.2245 0.5393
C -0.4218 -0.2526 0.7566
H -2.0087 1.9581 -2.0932
C -0.2514 1.6769 -0.8726
S 0.3120 -1.5387 -0.3058
H 0.1240 2.6929 -0.9905
C 1.8685 -1.7979 0.5849
H 1.6826 -1.5483 1.6282
C 0.1142 1.1636 0.5157
H 3.8498 -1.0452 0.7889
H 3.6780 0.9868 -0.4725
H 0.2307 1.0545 -1.6280
C 2.7483 0.4423 -0.3114
H 2.0729 -2.8661 0.5339
H -2.3677 0.4371 1.2930
C -1.7639 1.6305 -1.0832
C 3.0537 -1.0080 0.0419
H 2.1780 0.4993 -1.2353
H -1.9296 -0.4694 -1.5882
N -2.5092 -1.5761 0.8889
H 3.4365 -1.4941 -0.8584

O=[N+]([O-])[C@@H]1CCCC[C@@H](CCO)C1, C9H17NO3

Rotational constants (GHz): 0.861, 0.762, 0.442

30
C9H17NO3
H 1.0353 -1.9243 0.6006
C -0.5529 0.5430 0.3712
H 2.1896 0.8876 2.5281
H -1.6285 2.2395 -0.4318
O -1.0181 -2.0734 -1.4276
C 0.9793 -0.8312 -1.2469
C 1.7372 -1.3926 -0.0458
H -0.6275 0.4542 -1.7941
H -3.9098 1.3342 -0.2045
H -0.8556 -0.4447 0.7355
O 0.7289 -2.7912 -2.4790
C -3.0601 0.6525 -0.2092
H -0.1568 1.4720 2.2667
H 2.8434 0.4649 0.1143
C -1.8168 1.4029 0.2472
H 2.4478 -2.1290 -0.4193
H -2.0523 1.8367 1.2229
H 3.3140 -0.7717 1.2543
H 1.1641 -0.5268 2.4604
H -3.2785 -0.1497 0.5035
H 1.6797 -0.6394 -2.0571
C 2.4492 -0.3153 0.7719
H 0.7684 1.2663 -1.1490
H -2.4570 -0.6718 -1.4973
N 0.1547 -1.9808 -1.7754
C 1.5658 0.2933 1.8577
C 0.4113 1.1703 1.3840
O -2.9824 0.1328 -1.5248
C 0.1192 0.3988 -1.0038
H 0.8085 2.0930 0.9472